## Electron affinities of radicals (computed, gas phase, 298.15 K, machine-learned potential, ±2 kJ/mol)

radical: anion | electron affinity (kJ/mol)
[NH]c1cc[nH]n1: [NH-]c1cc[nH]n1 | 122
CP(C)c1nc[nH]c1[NH]: CP(C)c1nc[nH]c1[NH-] | 155
COC(Cl)C[CH]C(=O)O: COC(Cl)C[CH-]C(=O)O | 201
[CH2]C(=O)Nc1cccc(CCBr)c1: [CH2-]C(=O)Nc1cccc(CCBr)c1 | 202
[CH2]C(=O)NC1CC(=O)N(CO)C1: [CH2-]C(=O)NC1CC(=O)N(CO)C1 | 212
NC1=N[N]C=C1: Nc1cc[n-]n1 | 213
CP(C)C1=C(N)[N]C=N1: CP(C)c1nc[n-]c1N | 215
CC(=O)NC1[CH]C(=O)N(CO)C1: CC(=O)NC1[CH-]C(=O)N(CO)C1 | 225
CC1CSC(C=O)SC1C[O]: CC1CSC(C=O)SC1C[O-] | 246
CC(=O)[N]c1cccc(CCBr)c1: CC(=O)[N-]c1cccc(CCBr)c1 | 277
CN(C)C1=CC(C(=O)O)=N[N]1: CN(C)c1cc(C(=O)O)n[n-]1 | 281
CC(=O)NC1CC(=O)N(C[O])C1: CC(=O)NC1CC(=O)N(C[O-])C1 | 311
[NH]C(=O)c1ccon1: [NH-]C(=O)c1ccon1 | 316
[NH]C(=O)C1OCOO1: [NH-]C(=O)C1OCOO1 | 319
CN(C)c1cc(C([O])=O)n[nH]1: CN(C)c1cc(C(=O)[O-])n[nH]1 | 323
CC(=O)[N]C1CC(=O)N(CO)C1: CC(=O)[N-]C1CC(=O)N(CO)C1 | 325
COC(Cl)CCC([O])=O: COC(Cl)CCC(=O)[O-] | 355